## Reaction energies, computed (gas phase, 298.15 K, ±1.8 kJ/mol)

{"reaction": "CO[SiH2]C + chlorine, ClCl ⇌ CO[SiH2]CCl + hydrogen chloride, Cl", "delta_h_kj_per_mol": -100}
{"reaction": "CO[SiH2]C + chlorine, ClCl ⇌ C[SiH2]OCCl + hydrogen chloride, Cl", "delta_h_kj_per_mol": -132}